Reaction enthalpies from bond strengths (computed, gas phase, 298.15 K, bond dissociation enthalpies in kJ/mol, ±3 kJ/mol):

CC(=O)Oc1ccc2cccc(OC(C)=O)c2c1 + hydrogen chloride (Cl) -> CC(=O)Oc1cc2c(OC(C)=O)cccc2cc1Cl + hydrogen ([H][H]): ΔH 67.1 kJ/mol
  broken: C-H in CC(=O)Oc1ccc2cccc(OC(C)=O)c2c1 477.6, Cl-H in hydrogen chloride (Cl) 431.1
  formed: C-Cl in CC(=O)Oc1cc2c(OC(C)=O)cccc2cc1Cl 406.2, H-H in hydrogen ([H][H]) 435.4

CC(=O)Oc1cccc2ccc(C)cc12 + methane (C) -> ethane (CC) + 1-acetoxynaphthalene (CC(=O)Oc1cccc2ccccc12): ΔH 24.2 kJ/mol
  broken: C-C in CC(=O)Oc1cccc2ccc(C)cc12 434.8, C-H in methane (C) 438.0
  formed: C-C in ethane (CC) 376.5, C-H in 1-acetoxynaphthalene (CC(=O)Oc1cccc2ccccc12) 472.1

CC(=O)Oc1cccc2ccc(C=O)cc12 + chlorine (ClCl) -> O=Cc1ccc2cccc(Cl)c2c1 + CC(=O)OCl: ΔH 58.0 kJ/mol
  broken: C-O in CC(=O)Oc1cccc2ccc(C=O)cc12 419.0, Cl-Cl in chlorine (ClCl) 242.0
  formed: C-Cl in O=Cc1ccc2cccc(Cl)c2c1 406.3, O-Cl in CC(=O)OCl 196.7